## Calculated geometry (gas phase, Å, at the energy minimum)

### c1nnc2c(n1)OC[C@H]1NCC[C@H]21, C8H10N4O

Rotational constants (GHz): 1.716, 0.670, 0.497

23
c1nnc2c(n1)OC[C@H]1NCC[C@H]21
H 1.828 -2.742 -1.038
H -0.413 -1.519 0.350
C 0.745 0.240 1.897
C 1.103 -0.053 0.462
C 1.846 -1.656 -1.103
C -1.200 0.371 -0.170
H 0.440 -0.676 2.404
H 1.356 0.898 -0.032
N -2.189 2.126 1.085
C -0.111 -0.639 -0.230
H 1.553 0.706 2.456
C 0.478 -1.100 -1.552
H -3.866 2.873 0.138
O -0.337 1.197 1.951
H 3.037 -0.738 0.335
C -3.065 2.151 0.068
N 2.095 -1.091 0.253
H -0.131 -1.841 -2.063
H 0.596 -0.245 -2.217
N -2.089 0.485 -1.133
H 2.632 -1.377 -1.805
N -3.063 1.403 -1.021
C -1.242 1.227 0.964

### CCOC(=O)/C=C/c1ccccc1, C11H12O2

Rotational constants (GHz): 2.862, 0.275, 0.252

25
CCOC(=O)/C=C/c1ccccc1
C -0.134 4.592 -2.258
O -0.088 2.574 -1.012
H -1.114 4.240 -0.358
C 0.276 -3.957 -0.330
C -0.184 4.002 -0.872
H 0.064 0.123 -1.130
H -0.119 0.026 1.923
C 0.192 -2.574 -0.330
C 0.220 -4.665 0.870
C -0.111 1.891 0.147
H 0.035 -4.520 3.003
O -0.199 2.419 1.229
H 0.801 4.337 -2.752
H -0.210 5.676 -2.197
H -0.107 -2.054 3.001
C -0.000 -2.591 2.068
H 0.386 -4.488 -1.265
C 0.054 -1.869 0.873
H 0.238 -2.039 -1.268
H 0.639 4.347 -0.248
H 0.287 -5.744 0.865
C 0.081 -3.979 2.069
C -0.033 -0.411 0.934
H -0.958 4.221 -2.864
C -0.015 0.440 -0.100

### COCNC(=O)[C@H](N)B(O)O, C4H11BN2O4

Rotational constants (GHz): 1.861, 0.556, 0.517

22
COCNC(=O)[C@H](N)B(O)O
B 0.958 -2.509 0.034
H 0.435 0.891 1.256
C 0.262 -1.568 1.119
O 0.325 -2.885 -1.095
H -1.937 1.426 -0.446
C -0.979 1.783 -0.062
H 0.888 -1.004 2.997
H -0.529 -2.425 -1.155
O 2.218 -2.945 0.315
N -0.379 0.728 0.681
H -0.939 4.039 -1.357
H -1.650 2.769 -2.380
O -0.125 2.144 -1.123
N 1.206 -0.942 2.042
H 2.561 -3.508 -0.382
H -0.448 -2.228 1.633
O -1.476 -0.949 -0.398
H 2.104 -1.402 1.987
C -0.721 3.134 -1.932
H -0.014 3.374 -2.719
C -0.617 -0.567 0.393
H -1.141 2.646 0.592

### O=CCO[C@]1(Cc2nn[nH]n2)CC[C@H](O)C[C@]1(F)CCCO, C13H21FN4O4

Rotational constants (GHz): 0.350, 0.230, 0.197

43
O=CCO[C@]1(Cc2nn[nH]n2)CC[C@H](O)C[C@]1(F)CCCO
C -1.829 0.278 0.281
N -0.876 -3.341 1.995
C -0.923 0.565 -0.907
H -3.104 1.025 2.608
H -0.582 2.190 -3.160
N 0.911 -2.677 1.148
O 1.183 0.058 0.025
H -0.904 -1.985 -1.603
C -0.571 2.039 -1.024
H -2.406 0.316 4.664
N -1.279 -2.868 0.828
H 0.092 2.302 -0.197
H -0.828 1.468 1.796
O 4.221 -0.451 1.654
F -1.717 0.249 -2.032
C 0.116 2.368 -2.342
C 1.345 1.498 -2.533
H 1.788 1.703 -3.508
C 2.513 -0.419 -0.007
C 3.043 -0.389 1.408
N 0.417 -3.246 2.216
H -0.441 -0.236 1.864
C 0.013 -1.827 -1.038
C -1.249 0.469 1.675
H 1.898 -0.591 -2.523
H -2.214 -0.737 0.178
H 2.084 1.775 -1.775
C -2.327 0.262 2.715
H 2.278 -0.312 2.197
H -2.687 0.945 0.153
C -0.132 -2.444 0.310
H -1.483 2.629 -0.930
H -2.797 -0.717 2.567
C 1.001 0.019 -2.407
H 0.807 -2.363 -1.560
H 3.155 0.199 -0.638
O -1.718 0.337 3.997
H 0.316 -0.277 -3.202
O 0.427 3.750 -2.426
H 2.573 -1.454 -0.350
H -1.503 -3.752 2.666
H 1.045 3.959 -1.721
C 0.345 -0.316 -1.062